**Electron affinities of radicals (calculated, gas phase, 298.15 K, ±2 kJ/mol)**

radical,anion,electron affinity (kJ/mol)
CC(C)C(F)[N]C(=O)c1ccccc1,CC(C)C(F)[N-]C(=O)c1ccccc1,319.6